Isomers, calculated (isolated molecules, 298.15 K)

**C4H7NO4S2 (±0.9 kJ/mol)**

isomer: ΔH relative to the lowest isomer listed (kJ/mol)
CS(=O)(=O)/C=N\OC(=O)CS: 9.3
CS(=O)(=O)/C=N/OC(=O)CS: 0.0

**C5H7NO5 (±0.9 kJ/mol)**

O=C(/C=C(/O)CO)C[N+](=O)[O-]: 23.2
O=C(/C=C(\O)CO)C[N+](=O)[O-]: 0.0

**C14H27ClN2O3S2 (±1.3 kJ/mol)**

CSC1(S(=O)(=O)CN(C)[C@]2(CCl)C[C@@H](N)CO2)CCCCC1: 0.0
CSC1(S(=O)(=O)CN(C)[C@]2(CCl)C[C@H](N)CO2)CCCCC1: 9.1

**C16H27NO5 (±4 kJ/mol)**

O=C(COCO[C@]12CCCC[C@H]1OC2)N[C@H]1CCCC[C@H]1O: 29.4
CO[C@H]1OC[C@H](N[C@H]2CCOC[C@H]3CCC[C@@H]32)C[C@@H]1C(=O)O: 0.0

**C22H38O (±1.4 kJ/mol)**

OCC[C@H]1C[C@H]2CC[C@@]2(C[C@H]2CC[C@@H]3CCCCCC[C@@H]3C2)C1: 0.0
OCC[C@H]1C[C@H]2CC[C@@]2(C[C@H]2CC[C@H]3CCCCCC[C@@H]3C2)C1: 13.3
OCC[C@H]1C[C@H]2CC[C@]2(C[C@@H]2CC[C@H]3CCCCCC[C@@H]3C2)C1: 106.5
OCC[C@H]1C[C@H]2CC[C@@]2(C[C@H]2CC[C@H]3CCCCCC[C@H]3C2)C1: 25.9

**C13H18S (±1 kJ/mol)**

S[C@H]1CCCC[C@H]1Cc1ccccc1: 0.5
S[C@H]1CCCC[C@@H]1Cc1ccccc1: 0.0

**C19H26FNO2 (±4 kJ/mol)**

COc1cccc(F)c1CC(=O)[C@H]1CCC[C@H]2CCCCN[C@@H]21: 1.7
Fc1cc(CO[C@H]2CCO[C@H]3C[C@H]4CCCC[C@@H]4[C@H]3C2)ccn1: 0.0

**C13H17N3O3S (±1.3 kJ/mol)**

NS(=O)(=O)[C@H]1CC[C@@H]1NC(=O)c1ccc2c(c1)CCN2: 0.0
NS(=O)(=O)[C@H]1CC[C@H]1NC(=O)c1ccc2c(c1)CCN2: 5.1